# Calculated enthalpies of isomers of C8H9NS (gas phase, 298.15 K, machine-learned potential, ±0.02 eV)

| isomer | relative enthalpy (eV) |
| --- | --- |
| Nc1ccc([C@H]2CS2)cc1 | 0.000 |
| N#CC[C@@H]1C=C[C@H](S)C=C1 | 0.566 |
| S[C@H]1C[C@H]1c1ccncc1 | 0.603 |
| C1=CN(c2cccs2)CC1 | 0.620 |
| S[C@H]1N[C@H]1c1ccccc1 | 0.681 |
| NC1=C[C@H](c2cccs2)C1 | 0.981 |
| C=CN1C[C@H]1c1cccs1 | 1.620 |
| C=C/C=C/S[C@H](C#N)C=C | 1.670 |